# Calculated proton affinities (gas phase, 298.15 K, machine-learned potential, ±0.02 eV)

## N#Cc1ncco1

ion formed	atom	proton affinity (eV)
N#Cc1[nH+]cco1	N	8.450
[NH+]#Cc1ncco1	N	7.822

## CC(=O)NCS(=O)(=O)NCC(C)C

ion formed	atom	proton affinity (eV)
CC(=[OH+])NCS(=O)(=O)NCC(C)C	O	9.257

## Cc1ccc(C(=C=O)CCl)cc1

ion formed	atom	proton affinity (eV)
Cc1ccc(C(=C=[OH+])CCl)cc1	O	7.254

## NCOC(=O)C(O)O

ion formed	atom	proton affinity (eV)
[NH3+]COC(=O)C(O)O	N	9.017

## C=CC1CCC(=O)C(OC)C1

ion formed	atom	proton affinity (eV)
C=CC1CCC(=[OH+])C(OC)C1	O	9.028
C=CC1CCC(=O)C([OH+]C)C1	O	8.865